Bonds broken and formed (computed, gas phase, 298.15 K, bond dissociation enthalpies in kcal/mol, ±0.5 kcal/mol):

COCSCC(C)(C)C + CCl -> CC(C)(C)C + COCSCCl: ΔH -0.6 kcal/mol
  broken: C-C in COCSCC(C)(C)C 80.3, C-Cl in CCl 83.6
  formed: C-C in CC(C)(C)C 87.6, C-Cl in COCSCCl 76.9

COC(=O)C=CC=CN + ClCl -> Cl + NC=CC=CC(=O)OCCl: ΔH -27.3 kcal/mol
  broken: H-C in COC(=O)C=CC=CN 98.6, Cl-Cl in ClCl 57.8
  formed: H-Cl in Cl 103.0, C-Cl in NC=CC=CC(=O)OCCl 80.7